**Geometry, calculated (gas phase, Å, at the energy minimum)**

21
C7H6N6OS
N -2.38 0.48 2.01
C -2.89 1.66 2.33
H 3.35 -3.71 -2.53
C 1.17 -1.87 -0.83
C 2.25 -1.98 -1.75
H -3.71 1.65 3.04
N -1.39 2.83 0.93
H 2.72 -1.14 -2.24
N 0.71 -3.00 -0.33
H -0.22 -0.80 0.26
N 0.11 1.58 -0.26
S 1.57 -4.26 -0.94
N 0.54 -0.71 -0.41
H -2.80 3.81 2.05
H 0.40 2.49 -0.59
C -0.92 1.60 0.64
C -2.39 2.84 1.79
O 1.76 0.84 -1.60
N -1.37 0.45 1.14
C 0.88 0.54 -0.81
C 2.58 -3.29 -1.91

Structure: O=C(Nc1ccsn1)Nc1nccnn1